## Calculated bond dissociation enthalpy by substituent (gas phase, 298.15 K, from a machine-learned potential, ±0.02 eV)

substituent,molecule,product,bond dissociation enthalpy (eV)
trifluoromethyl,COC(C#N)(CC(F)(F)F)OC,[CH2]OC(C#N)(CC(F)(F)F)OC + [H],4.277
H,COC(C)(C#N)OC,[CH2]OC(C)(C#N)OC + [H],4.218
4-(trifluoromethyl)phenyl,COC(C#N)(Cc1ccc(C(F)(F)F)cc1)OC,[CH2]OC(C#N)(Cc1ccc(C(F)(F)F)cc1)OC + [H],4.212
cyano,COC(C#N)(CC#N)OC,[CH2]OC(C#N)(CC#N)OC + [H],4.259
4-chlorophenyl,COC(C#N)(Cc1ccc(Cl)cc1)OC,[CH2]OC(C#N)(Cc1ccc(Cl)cc1)OC + [H],4.210
vinyl,C=CCC(C#N)(OC)OC,[CH2]OC(C#N)(CC=C)OC + [H],4.232

substituent,molecule,product,bond dissociation enthalpy (eV)
methylthio,C#CN1CC(SC)CC1=O,C#CN1C[C](SC)CC1=O + [H],3.971
H,C#CN1CCCC1=O,C#CN1C[CH]CC1=O + [H],4.260
acetamido,C#CN1CC(NC(C)=O)CC1=O,C#CN1C[C](NC(C)=O)CC1=O + [H],4.060
aminomethyl,C#CN1CC(CN)CC1=O,C#CN1C[C](CN)CC1=O + [H],4.214
acetyl,C#CN1CC(C(C)=O)CC1=O,C#CN1C[C](C(C)=O)CC1=O + [H],3.831
methoxycarbonyl,C#CN1CC(C(=O)OC)CC1=O,C#CN1C[C](C(=O)OC)CC1=O + [H],3.924
fluoro,C#CN1CC(F)CC1=O,C#CN1C[C](F)CC1=O + [H],4.352
vinyl,C#CN1CC(C=C)CC1=O,C#CN1C[C](C=C)CC1=O + [H],3.610
ethyl,C#CN1CC(CC)CC1=O,C#CN1C[C](CC)CC1=O + [H],4.195
formyl,C#CN1CC(C=O)CC1=O,C#CN1C[C](C=O)CC1=O + [H],3.805
benzyl,C#CN1CC(Cc2ccccc2)CC1=O,C#CN1C[C](Cc2ccccc2)CC1=O + [H],4.201
dimethylamino,C#CN1CC(N(C)C)CC1=O,C#CN1C[C](N(C)C)CC1=O + [H],3.949
hydroxy,C#CN1CC(O)CC1=O,C#CN1C[C](O)CC1=O + [H],4.122
cyclopropyl,C#CN1CC(C2CC2)CC1=O,C#CN1C[C](C2CC2)CC1=O + [H],4.117
tert-butyl,C#CN1CC(C(C)(C)C)CC1=O,C#CN1C[C](C(C)(C)C)CC1=O + [H],4.158
phenyl,C#CN1CC(c2ccccc2)CC1=O,C#CN1C[C](c2ccccc2)CC1=O + [H],3.684
methyl,C#CN1CC(C)CC1=O,C#CN1C[C](C)CC1=O + [H],4.177
carboxy,C#CN1CC(C(=O)O)CC1=O,C#CN1C[C](C(=O)O)CC1=O + [H],3.916
ethynyl,C#CC1CC(=O)N(C#C)C1,C#C[C]1CC(=O)N(C#C)C1 + [H],3.752
methylsulfonyl,C#CN1CC(S(C)(=O)=O)CC1=O,C#CN1C[C](S(C)(=O)=O)CC1=O + [H],4.275

substituent,molecule,product,bond dissociation enthalpy (eV)
chloro,CC(CCl)[N+](=O)[O-],[CH3] + O=[N+]([O-])[CH]CCl,3.890
mercapto,CC(CS)[N+](=O)[O-],[CH3] + O=[N+]([O-])[CH]CS,3.788
hydroxy,CC(CO)[N+](=O)[O-],[CH3] + O=[N+]([O-])[CH]CO,3.908
methoxycarbonyl,COC(=O)CC(C)[N+](=O)[O-],COC(=O)C[CH][N+](=O)[O-] + [CH3],3.903
acetyl,CC(=O)CC(C)[N+](=O)[O-],CC(=O)C[CH][N+](=O)[O-] + [CH3],3.878
aminomethyl,CC(CCN)[N+](=O)[O-],[CH3] + NCC[CH][N+](=O)[O-],3.850
benzyl,CC(CCc1ccccc1)[N+](=O)[O-],[CH3] + O=[N+]([O-])[CH]CCc1ccccc1,3.843
bromo,CC(CBr)[N+](=O)[O-],[CH3] + O=[N+]([O-])[CH]CBr,3.801
methylsulfonyl,CC(CS(C)(=O)=O)[N+](=O)[O-],[CH3] + CS(=O)(=O)C[CH][N+](=O)[O-],3.801
cyclopropyl,CC(CC1CC1)[N+](=O)[O-],[CH3] + O=[N+]([O-])[CH]CC1CC1,3.852
cyano,CC(CC#N)[N+](=O)[O-],[CH3] + N#CC[CH][N+](=O)[O-],3.916
methyl,CCC(C)[N+](=O)[O-],CC[CH][N+](=O)[O-] + [CH3],3.830
trifluoromethyl,CC(CC(F)(F)F)[N+](=O)[O-],[CH3] + O=[N+]([O-])[CH]CC(F)(F)F,3.857
methoxy,COCC(C)[N+](=O)[O-],COC[CH][N+](=O)[O-] + [CH3],3.982
acetamido,CC(=O)NCC(C)[N+](=O)[O-],CC(=O)NC[CH][N+](=O)[O-] + [CH3],3.924
methylthio,CSCC(C)[N+](=O)[O-],CSC[CH][N+](=O)[O-] + [CH3],3.756
formyl,CC(CC=O)[N+](=O)[O-],[CH3] + O=CC[CH][N+](=O)[O-],3.847
carboxy,CC(CC(=O)O)[N+](=O)[O-],[CH3] + O=C(O)C[CH][N+](=O)[O-],3.911
amino,CC(CN)[N+](=O)[O-],[CH3] + NC[CH][N+](=O)[O-],3.850
hydroxymethyl,CC(CCO)[N+](=O)[O-],[CH3] + O=[N+]([O-])[CH]CCO,3.829